## Reaction thermochemistry, computed (isolated molecules, 298.15 K, ±0.4 kcal/mol)

reaction                                                                type                                           reaction enthalpy (kcal/mol)  ΔG (kcal/mol)  log10 K
OCC1C=C1 + chlorine, ClCl = OCC1(Cl)C=C1 + hydrogen chloride, Cl        chlorination of a saturated carbon             -35.3                         -34.5          25.3
OCC1C=C1 = O=CC1C=C1 + hydrogen, [H][H]                                 loss of hydrogen from the alcohol              13.5                          5.1            -3.8
OCC1C=C1 + hydrogen, [H][H] = hydroxymethylcyclopropane, OCC1CC1        hydrogenation of the C=C bond                  -54.9                         -45.6          33.4
OCC1C=C1 + methane, C = CC1C=C1 + methanol, CO                          exchange of groups with methane                5.8                           4.0            -2.9
OCCC1=CC1 + chlorine, ClCl = OCCC1=CC1Cl + hydrogen chloride, Cl        chlorination of a saturated carbon             -36.1                         -35.2          25.8
OCCC1=CC1 + chlorine, ClCl = OCC(Cl)C1=CC1 + hydrogen chloride, Cl      chlorination of a saturated carbon             -29.4                         -28.9          21.2
OCCC1=CC1 = C=CC1=CC1 + water, O                                        loss of water                                  5.6                           -5.2           3.8
OCCC1=CC1 + bromine, BrBr = OCCC1(Br)CC1Br                              addition of bromine to the C=C bond            -47.8                         -35.6          26.1
SC1C=C1 + hydrogen, [H][H] = mercaptocyclopropane, SC1CC1               hydrogenation of the C=C bond                  -53.4                         -44.0          32.3
SC1C=C1 + hydrogen chloride, Cl = SC1CC1Cl                              addition of hydrogen chloride to the C=C bond  -37.0                         -25.8          18.9
SC1C=C1 + hydrogen bromide, Br = SC1CC1Br                               addition of hydrogen bromide to the C=C bond   -38.8                         -27.6          20.2
SC1C=C1 + chlorine, ClCl = SC1(Cl)C=C1 + hydrogen chloride, Cl          chlorination of a saturated carbon             -30.7                         -30.1          22.1
[SiH3]C1=CC1 + hydrogen bromide, Br = [SiH3]C1CC1Br                     addition of hydrogen bromide to the C=C bond   -35.1                         -23.6          17.3
[SiH3]C1=CC1 + chlorine, ClCl = [SiH3]C1=CC1Cl + hydrogen chloride, Cl  chlorination of a saturated carbon             -33.2                         -32.9          24.1
[SiH3]C1=CC1 + hydrogen, [H][H] = silylcyclopropane, [SiH3]C1CC1        hydrogenation of the C=C bond                  -49.8                         -40.3          29.5
[SiH3]C1=CC1 + hydrogen chloride, Cl = [SiH3]C1(Cl)CC1                  addition of hydrogen chloride to the C=C bond  -33.9                         -22.4          16.4